## Calculated geometry (gas phase, Å, at the energy minimum)

30
C6H15BN2O4S2
H -3.720 0.498 2.133
C 0.631 -1.107 1.373
H 0.665 -2.013 1.978
H 1.335 1.429 0.220
H 4.441 -0.996 -2.507
H -0.761 2.170 -0.757
H 2.479 1.680 -2.040
H 0.836 -0.287 2.063
C -1.209 0.487 0.501
C -0.460 1.125 -0.692
S -1.010 1.500 2.003
H 0.825 -0.795 -1.566
C -0.789 -0.954 0.821
H -0.795 0.633 -1.607
N -3.840 -0.045 1.290
O -3.320 1.870 -0.160
O 3.183 1.069 -2.300
H -3.776 -1.042 1.426
H 2.691 -0.945 0.814
H 1.851 -2.214 -0.030
B 2.876 -0.137 -1.763
C 1.744 -1.188 0.325
H -0.923 -1.551 -0.083
C 1.547 -0.298 -0.908
S -2.965 0.500 0.030
H -1.601 2.587 1.489
N 0.985 1.043 -0.650
O -3.122 -0.462 -1.014
H -1.486 -1.344 1.565
O 3.688 -1.214 -1.954

Structure: NS(=O)(=O)[C@@]1(S)CCC[C@H](B(O)O)NC1

34
C9H17ClN2O2S3
C 0.076 -0.831 -1.002
S -1.034 0.989 -3.468
S 1.010 2.889 -2.469
C -0.070 -2.379 1.580
C 1.570 -2.186 3.574
H 2.578 -1.867 3.790
H 1.428 0.052 -2.412
H 1.496 0.768 -0.795
C -1.785 0.456 -0.198
C 0.858 -1.543 2.420
N -0.730 -0.470 0.157
C -0.090 1.517 -2.008
H 1.397 -0.771 1.890
H 0.706 -0.237 4.218
N -0.031 4.012 -3.045
C 0.453 -1.210 3.829
O 1.829 2.411 -3.534
H -0.486 -1.613 4.183
H -0.547 -3.137 2.202
H 1.373 -3.232 3.760
Cl -2.321 -2.698 0.063
H -2.398 0.078 -1.022
S -1.134 2.082 -0.637
H -2.423 0.633 0.666
H 0.815 -1.569 -0.699
H 0.062 4.886 -2.549
H -1.811 -1.129 1.750
H 0.471 -2.917 0.802
O 1.582 3.416 -1.272
C 0.826 0.371 -1.559
H 0.015 4.103 -4.049
C -1.173 -1.535 0.970
H -0.551 -1.287 -1.777
H -1.961 1.948 -3.362

Structure: NS(=O)(=O)[C@@]1(S)CCN([C@@H](Cl)CC2CC2)CS1

26
C5H8ClN5O4S3
O 0.578 -1.913 -0.114
C -0.234 0.350 1.056
S 0.424 -1.397 1.213
S 0.223 1.249 2.549
H -3.749 -0.933 -1.246
H 1.544 -1.169 -1.614
H -2.257 1.105 1.360
O -0.450 -2.040 2.137
H 1.279 -0.095 -2.894
C -0.960 0.459 -1.192
N 1.817 -0.298 -2.059
C -1.795 0.177 1.017
H 1.483 1.502 2.167
S 1.806 0.943 -1.036
O 2.642 0.617 0.082
N -2.859 -0.477 -1.356
N 1.883 -1.382 1.898
C -1.994 -0.007 -0.447
Cl -0.237 2.815 -0.161
H 1.842 -1.144 2.878
C 0.093 1.063 -0.337
N -1.198 0.265 -2.510
H 2.561 -0.847 1.365
O 2.033 2.118 -1.795
H -2.114 -0.646 1.648
N -2.362 -0.316 -2.610

Structure: NS(=O)(=O)[C@@]1(Cl)c2nn[nH]c2C[C@@]1(S)S(N)(=O)=O

37
C12H15F2NO5S2
F 0.966 -0.570 -1.796
C 1.100 0.608 0.788
S -2.856 -0.443 1.074
H -3.336 -3.738 -0.737
H -0.730 1.680 -1.026
H -1.056 -0.764 -0.457
C 3.340 2.749 -1.420
C 2.666 2.255 -0.311
H 0.137 2.456 1.214
O 1.873 0.737 1.976
O -4.209 -2.795 0.953
C 2.413 0.995 -2.777
O 4.114 3.859 -1.236
C 3.217 2.122 -2.655
S -1.622 -3.162 1.497
C -2.951 -2.197 0.784
O -1.866 -4.529 1.180
C -3.651 -2.771 -0.370
C 1.750 0.522 -1.661
H -1.150 -2.406 3.543
H 2.782 2.744 0.646
O -0.401 -2.511 1.138
H 2.651 0.181 1.886
H 2.297 0.485 -3.722
C 1.856 1.126 -0.416
H 4.525 4.097 -2.070
C -1.188 1.379 -0.082
C -1.802 0.013 -0.316
N -1.867 -2.949 3.089
H 0.842 -0.440 0.628
H 3.745 2.505 -3.519
C -0.164 1.421 1.047
H -1.991 2.089 0.122
H -2.147 -3.790 3.568
H -0.605 1.056 1.975
F -2.561 0.065 -1.480
H -4.123 -2.081 -1.055

Structure: NS(=O)(=O)[C@@]1(S[C@@H](F)CC[C@H](O)c2cc(O)ccc2F)CO1

37
C12H15F2NO5S2
F -3.242 -0.037 -0.002
H -0.406 -1.129 3.490
C 0.898 -2.971 0.223
H 1.861 -0.579 3.822
C -0.767 0.822 2.691
C -2.083 0.516 1.978
H -0.211 1.594 2.158
O 1.226 0.129 3.699
C -1.988 0.338 0.473
C -1.657 0.487 -2.805
H 1.665 0.481 -3.258
C 0.144 -0.376 2.920
O -0.037 3.378 -3.094
O 1.467 2.350 -1.401
N 1.245 1.335 -3.609
H 0.754 1.269 -4.486
C 0.659 -1.021 1.654
H 1.638 0.753 0.938
C -0.842 1.234 -1.852
S 0.530 2.231 -2.474
H 2.572 0.748 -1.141
H 0.679 -4.015 0.051
H -1.295 -0.441 0.174
H -2.799 1.316 2.174
C 1.905 -0.887 -0.419
C 1.649 -2.232 -0.675
H -2.525 -0.403 2.368
O 2.624 -0.195 -1.351
H -1.433 0.517 -3.864
C 1.427 -0.291 0.740
H -0.993 1.225 3.678
S -1.469 1.879 -0.296
O -0.643 -0.152 -1.992
H -2.673 0.256 -2.517
F -0.326 -3.093 2.221
C 0.414 -2.354 1.366
H 2.032 -2.680 -1.580

Structure: NS(=O)(=O)[C@@]1(S[C@H](F)CC[C@H](O)c2cc(O)ccc2F)CO1